## Calculated enthalpies of homolysis (isolated molecules, 298.15 K, machine-learned potential, ±1.9 kJ/mol)

### CNc1cc(N)on1

bond  radicals formed                          enthalpy of homolysis (kJ/mol)
C-H   CNc1[c]c(N)on1 + [H] (hydrogen atom)     508
C-N   CNc1c[c]on1 + [NH2] (amino radical)      468
C-N   C[NH] + Nc1c[c]no1                       444
C-H   [CH2]Nc1cc(N)on1 + [H] (hydrogen atom)   389
N-H   C[N]c1cc(N)on1 + [H] (hydrogen atom)     385
N-H   CNc1cc([NH])on1 + [H] (hydrogen atom)    362
C-N   [CH3] (methyl radical) + [NH]c1cc(N)on1  316

### CC(CN(C)C)C1CC1

bond  radicals formed                            enthalpy of homolysis (kJ/mol)
C-H   CC(CN(C)C)C1[CH]C1 + [H] (hydrogen atom)   455
C-H   CC(CN(C)C)[C]1CC1 + [H] (hydrogen atom)    446
C-H   [CH2]C(CN(C)C)C1CC1 + [H] (hydrogen atom)  425
C-C   C[CH]CN(C)C + [CH]1CC1                     406
C-H   C[C](CN(C)C)C1CC1 + [H] (hydrogen atom)    398
C-H   [CH2]N(C)CC(C)C1CC1 + [H] (hydrogen atom)  390
C-H   CC([CH]N(C)C)C1CC1 + [H] (hydrogen atom)   388
C-C   [CH3] (methyl radical) + CN(C)C[CH]C1CC1   361
C-N   [CH2]C(C)C1CC1 + C[N]C                     332
C-C   C[CH]C1CC1 + [CH2]N(C)C                    327
C-N   C[N]CC(C)C1CC1 + [CH3] (methyl radical)    325

### C=C(C(C)=O)C1CO1

bond  radicals formed                             enthalpy of homolysis (kJ/mol)
C-H   [CH]=C(C(C)=O)C1CO1 + [H] (hydrogen atom)   468
C-C   C=[C]C(C)=O + [CH]1CO1                      444
C-H   C=C(C(C)=O)C1[CH]O1 + [H] (hydrogen atom)   437
C-H   [CH2]C(=O)C(=C)C1CO1 + [H] (hydrogen atom)  405
C-C   C=[C]C1CO1 + C[C]=O (acetyl radical)        396
C-H   C=C([C]1CO1)C(C)=O + [H] (hydrogen atom)    393
C-C   C=C([C]=O)C1CO1 + [CH3] (methyl radical)    356